## Bond lengths and angles of CO[C@]1(C(=O)O)NCSC[C@@H]1/N=N/c1ncon1, computed (gas phase, atoms numbered as in the SMILES, hydrogens last)

bond: length (Å)
C1-O2: 1.425
O2-C3: 1.411
C3-C4: 1.546
C4=O5: 1.200
C4-O6: 1.334
C3-N7: 1.450
N7-C8: 1.452
C8-S9: 1.812
S9-C10: 1.805
C10-C11: 1.530
C11-N12: 1.463
N12=N13: 1.245
N13-C14: 1.412
C14:N15: 1.374
N15:C16: 1.289
C16:O17: 1.337
O17:N18: 1.389
C11-C3: 1.536
N18:C14: 1.306
C1-H19: 1.091
C1-H20: 1.091
C1-H21: 1.085
O6-H22: 0.974
N7-H23: 1.015
C8-H24: 1.087
C8-H25: 1.091
C10-H26: 1.089
C10-H27: 1.089
C11-H28: 1.091
C16-H29: 1.076

angle: value (degrees)
C1-O2-C3: 116.0
O2-C3-C4: 108.3
O2-C3-N7: 103.1
O2-C3-C11: 111.0
C4-C3-N7: 107.9
C4-C3-C11: 110.9
N7-C3-C11: 115.2
C3-C4-O5: 124.0
C3-C4-O6: 112.9
O5-C4-O6: 123.0
C3-N7-C8: 114.2
N7-C8-S9: 114.9
C8-S9-C10: 95.6
S9-C10-C11: 113.7